# Calculated bond dissociation enthalpy by substituent (gas phase, 298.15 K, ±0.5 kcal/mol)

substituent: molecule, product, bond dissociation enthalpy (kcal/mol)
H: COC(C)(C)O, [CH3] + CC(C)([O])O, 83.5
phenyl: COC(C)(O)Cc1ccccc1, [CH3] + CC([O])(O)Cc1ccccc1, 83.8
dihydroxyboryl: COC(C)(O)CB(O)O, [CH3] + CC([O])(O)CB(O)O, 84.1
vinyl: C=CCC(C)(O)OC, C=CCC(C)([O])O + [CH3], 84.1
hydroxy: COC(C)(O)CO, [CH3] + CC([O])(O)CO, 84.5
fluoro: COC(C)(O)CF, [CH3] + CC([O])(O)CF, 84.9
chloro: COC(C)(O)CCl, [CH3] + CC([O])(O)CCl, 85.3
cyano: COC(C)(O)CC#N, [CH3] + CC([O])(O)CC#N, 85.6

diazomethyl: COC(=O)CCCC=[N+]=[N-], COC(=O)CC[CH]C=[N+]=[N-] + [H], 74.3
vinyl: C=CCCCC(=O)OC, C=C[CH]CCC(=O)OC + [H], 86.0
phenyl: COC(=O)CCCc1ccccc1, COC(=O)CC[CH]c1ccccc1 + [H], 89.2
ethynyl: C#CCCCC(=O)OC, C#C[CH]CCC(=O)OC + [H], 89.7
formyl: COC(=O)CCCC=O, COC(=O)CC[CH]C=O + [H], 91.0
acetamido: COC(=O)CCCNC(C)=O, COC(=O)CC[CH]NC(C)=O + [H], 91.4
amino: COC(=O)CCCN, COC(=O)CC[CH]N + [H], 91.6
acetyl: COC(=O)CCCC(C)=O, COC(=O)CC[CH]C(C)=O + [H], 92.4
dimethylamino: COC(=O)CCCN(C)C, COC(=O)CC[CH]N(C)C + [H], 92.8
methylthio: COC(=O)CCCSC, COC(=O)CC[CH]SC + [H], 93.3
hydroxy: COC(=O)CCCO, COC(=O)CC[CH]O + [H], 93.3
cyano: COC(=O)CCCC#N, COC(=O)CC[CH]C#N + [H], 93.7
carboxy: COC(=O)CCCC(=O)O, COC(=O)CC[CH]C(=O)O + [H], 93.9
mercapto: COC(=O)CCCS, COC(=O)CC[CH]S + [H], 94.3
methoxycarbonyl: COC(=O)CCCC(=O)OC, COC(=O)[CH]CCC(=O)OC + [H], 94.6
carbamoyl: COC(=O)CCCC(N)=O, COC(=O)CC[CH]C(N)=O + [H], 95.4
methoxy: COCCCC(=O)OC, CO[CH]CCC(=O)OC + [H], 95.4
nitro: COC(=O)CCC[N+](=O)[O-], COC(=O)CC[CH][N+](=O)[O-] + [H], 96.7
hydroxymethyl: COC(=O)CCCCO, COC(=O)CC[CH]CO + [H], 96.7
cyclopropyl: COC(=O)CCCC1CC1, COC(=O)CC[CH]C1CC1 + [H], 97.3
chloro: COC(=O)CCCCl, COC(=O)CC[CH]Cl + [H], 98.0
aminomethyl: COC(=O)CCCCN, COC(=O)CC[CH]CN + [H], 98.8
acetoxy: COC(=O)CCCOC(C)=O, COC(=O)CC[CH]OC(C)=O + [H], 98.9
ethyl: CCCCCC(=O)OC, CC[CH]CCC(=O)OC + [H], 99.0
methyl: CCCCC(=O)OC, C[CH]CCC(=O)OC + [H], 99.1
benzyl: COC(=O)CCCCc1ccccc1, COC(=O)CC[CH]Cc1ccccc1 + [H], 99.2
bromo: COC(=O)CCCBr, COC(=O)CC[CH]Br + [H], 99.2
isopropyl: COC(=O)CCCC(C)C, COC(=O)CC[CH]C(C)C + [H], 99.2
tert-butyl: COC(=O)CCCC(C)(C)C, COC(=O)CC[CH]C(C)(C)C + [H], 99.6
cyanomethyl: COC(=O)CCCCC#N, COC(=O)CC[CH]CC#N + [H], 99.6
sulfooxy: COC(=O)CCCOS(=O)(=O)O, COC(=O)CC[CH]OS(=O)(=O)O + [H], 99.6
allyl: C=CCCCCC(=O)OC, C=CC[CH]CCC(=O)OC + [H], 99.7
fluoro: COC(=O)CCCF, COC(=O)CC[CH]F + [H], 100.0
propargyl: C#CCCCCC(=O)OC, C#CC[CH]CCC(=O)OC + [H], 100.1
methylsulfonyl: COC(=O)CCCS(C)(=O)=O, COC(=O)CC[CH]S(C)(=O)=O + [H], 100.7
H: CCCC(=O)OC, [CH2]CCC(=O)OC + [H], 101.8
trifluoromethyl: COC(=O)CCCC(F)(F)F, COC(=O)CC[CH]C(F)(F)F + [H], 101.9

dimethylamino: C#CCC(=O)OCN(C)C, C#C[CH2] + CN(C)CO[C]=O, 77.7
methoxy: C#CCC(=O)OCOC, C#C[CH2] + COCO[C]=O, 78.2
amino: C#CCC(=O)OCN, C#C[CH2] + NCO[C]=O, 78.3
ethyl: C#CCC(=O)OCCC, C#C[CH2] + CCCO[C]=O, 79.4
cyclopropyl: C#CCC(=O)OCC1CC1, C#C[CH2] + O=[C]OCC1CC1, 79.4
methyl: C#CCC(=O)OCC, C#C[CH2] + CCO[C]=O, 79.5
tert-butyl: C#CCC(=O)OCC(C)(C)C, C#C[CH2] + CC(C)(C)CO[C]=O, 79.6
aminomethyl: C#CCC(=O)OCCN, C#C[CH2] + NCCO[C]=O, 79.6
phenyl: C#CCC(=O)OCc1ccccc1, C#C[CH2] + O=[C]OCc1ccccc1, 79.6
isopropyl: C#CCC(=O)OCC(C)C, C#C[CH2] + CC(C)CO[C]=O, 79.6
methylthio: C#CCC(=O)OCSC, C#C[CH2] + CSCO[C]=O, 79.6
vinyl: C#CCC(=O)OCC=C, C#C[CH2] + C=CCO[C]=O, 79.6
benzyl: C#CCC(=O)OCCc1ccccc1, C#C[CH2] + O=[C]OCCc1ccccc1, 79.8
fluoro: C#CCC(=O)OCF, C#C[CH2] + O=[C]OCF, 79.8
H: C#CCC(=O)OC, C#C[CH2] + CO[C]=O, 79.9
acetoxy: C#CCC(=O)OCOC(C)=O, C#C[CH2] + CC(=O)OCO[C]=O, 80.0
allyl: C#CCC(=O)OCCC=C, C#C[CH2] + C=CCCO[C]=O, 80.0
hydroxymethyl: C#CCC(=O)OCCO, C#C[CH2] + O=[C]OCCO, 80.1
ethynyl: C#CCOC(=O)CC#C, C#CCO[C]=O + C#C[CH2], 80.2
chloro: C#CCC(=O)OCCl, C#C[CH2] + O=[C]OCCl, 80.2
acetamido: C#CCC(=O)OCNC(C)=O, C#C[CH2] + CC(=O)NCO[C]=O, 80.4
bromo: C#CCC(=O)OCBr, C#C[CH2] + O=[C]OCBr, 80.5
mercapto: C#CCC(=O)OCS, C#C[CH2] + O=[C]OCS, 80.5
hydroxy: C#CCC(=O)OCO, C#C[CH2] + O=[C]OCO, 80.7
methylsulfonyl: C#CCC(=O)OCS(C)(=O)=O, C#C[CH2] + CS(=O)(=O)CO[C]=O, 81.0
carbamoyl: C#CCC(=O)OCC(N)=O, C#C[CH2] + NC(=O)CO[C]=O, 81.1
trifluoromethyl: C#CCC(=O)OCC(F)(F)F, C#C[CH2] + O=[C]OCC(F)(F)F, 81.2
carboxy: C#CCC(=O)OCC(=O)O, C#C[CH2] + O=[C]OCC(=O)O, 81.3
cyano: C#CCC(=O)OCC#N, C#C[CH2] + N#CCO[C]=O, 81.4
methoxycarbonyl: C#CCC(=O)OCC(=O)OC, C#C[CH2] + COC(=O)CO[C]=O, 81.5
acetyl: C#CCC(=O)OCC(C)=O, C#C[CH2] + CC(=O)CO[C]=O, 81.5
formyl: C#CCC(=O)OCC=O, C#C[CH2] + O=[C]OCC=O, 81.6
nitro: C#CCC(=O)OC[N+](=O)[O-], C#C[CH2] + O=[C]OC[N+](=O)[O-], 83.2